## Computed isomers (gas phase, 298.15 K)

### C10H18O2 (±0.9 kJ/mol)

isomer	enthalpy above the lowest of these (kJ/mol)
CCO[C@]12CCC[C@@H]1CCOC2	5.5
CCO[C@]12CCC[C@H]1CCOC2	0.0

### C13H10F3NO3S (±4 kJ/mol)

isomer	enthalpy above the lowest of these (kJ/mol)
O=C(Nc1ccccc1)[C@H](O)c1ccc(OC(F)(F)F)s1	0.0
O=S(=O)(Nc1ccccc1)c1cccc(OC(F)(F)F)c1	23.2
O=S(=O)(Nc1ccccc1OC(F)(F)F)c1ccccc1	19.3

### C13H17OP (±3 kJ/mol)

isomer	enthalpy above the lowest of these (kJ/mol)
C=C(/C=C/c1ccc(OC)cc1)P(C)C	81.4
CP(C)/C=C(/Oc1ccccc1)C1CC1	105.2
CP(C)/C=C/C(=O)CCc1ccccc1	0.0
COc1ccc(CC=C=CP(C)C)cc1	138.1

### C9H18NO4P (±1 kJ/mol)

isomer	enthalpy above the lowest of these (kJ/mol)
CC[P@](C)[C@H]1[C@H](OC)O[C@]1(NC)C(=O)O	2.4
CC[P@](C)[C@H]1[C@@H](OC)O[C@@]1(NC)C(=O)O	6.8
CC[P@](C)[C@H]1[C@H](OC)O[C@@]1(NC)C(=O)O	3.5
CC[P@](C)[C@@H]1[C@H](OC)O[C@]1(NC)C(=O)O	0.0

### C4H11N2P (±0.7 kJ/mol)

isomer	enthalpy above the lowest of these (kJ/mol)
CP(C)[N@]1C[C@H]1N	0.0
CP(C)[N@]1C[C@@H]1N	7.5

### C14H15F3N4O2 (±1.4 kJ/mol)

isomer	enthalpy above the lowest of these (kJ/mol)
N#Cc1cccc(NC(=O)N[C@H]2CN(CCO)[C@H]2C(F)(F)F)c1	5.4
N#Cc1cccc(NC(=O)N[C@H]2CN(CCO)[C@@H]2C(F)(F)F)c1	0.0